Computed forces (eV/Å, ±0.009) and positions (Å), distorted molecules. Atoms in the order of the SMILES, hydrogens last

C=C/C=C(/O)CC(C)(C)C:

Energy above the relaxed shape: 1.441 eV

{"atoms": ["C", "C", "C", "C", "O", "C", "C", "C", "C", "C", "H", "H", "H", "H", "H", "H", "H", "H", "H", "H", "H", "H", "H", "H", "H", "H"],
 "forces": [[-1.331, -0.27, -1.917], [-0.798, 1.33, 3.514], [-0.377, -1.11, -1.852], [6.467, 0.81, 4.257], [-0.97, -0.021, -0.132], [-6.067, 1.441, -1.414], [-1.605, 1.165, 0.539], [0.052, 1.809, -1.865], [1.298, 1.475, -2.086], [2.831, -1.713, 0.949], [1.421, -0.722, -0.652], [0.815, 0.377, 0.973], [-1.094, -0.235, -1.143], [0.03, -0.009, -0.497], [-0.242, 0.106, 0.043], [1.221, -0.066, -1.017], [0.723, -1.929, -0.395], [-0.321, -0.087, -0.182], [0.568, -2.161, 1.74], [0.26, -0.326, 0.02], [-0.231, -1.583, 0.837], [-0.42, 0.843, 0.448], [0.142, -0.493, 0.381], [-0.371, 0.156, 0.096], [-0.261, 1.729, -1.689], [-1.74, -0.516, 1.046]],
 "positions": [[-0.394, 0.781, 3.785], [-0.289, 0.211, 2.525], [0.913, -0.23, 1.943], [0.92, -0.836, 0.696], [2.206, -1.252, 0.249], [-0.045, -1.13, -0.224], [-0.281, -0.056, -1.341], [-0.765, 1.278, -0.689], [0.973, 0.184, -2.098], [-1.394, -0.535, -2.302], [-1.368, 1.164, 4.218], [0.515, 0.941, 4.288], [-1.215, 0.045, 2.071], [1.805, -0.155, 2.565], [2.868, -1.085, 0.925], [-1.039, -1.196, 0.359], [0.046, -2.003, -0.781], [-0.018, 1.657, 0.025], [-0.926, 2.155, -1.517], [-1.743, 1.217, -0.198], [0.841, 1.015, -2.896], [1.403, -0.734, -2.58], [1.74, 0.672, -1.498], [-1.036, -1.461, -2.781], [-1.57, 0.154, -3.043], [-2.28, -0.706, -1.793]]}

C#CC[SiH2]CN:

Energy above the relaxed shape: 2.650 eV

{"atoms": ["C", "C", "C", "Si", "C", "N", "H", "H", "H", "H", "H", "H", "H", "H", "H"],
 "forces": [[4.463, -10.397, 0.981], [-3.467, 8.4, -1.334], [4.7, -2.578, -6.975], [-0.774, -1.554, -0.552], [-4.514, 0.117, 0.849], [5.804, 4.346, 3.104], [-1.362, 1.913, 0.499], [-1.112, 3.831, 7.869], [-1.891, -0.35, -1.832], [-0.297, 0.087, 0.468], [0.084, 0.21, 0.198], [1.923, -2.658, -1.578], [1.565, 1.493, -0.274], [-2.179, -3.329, 0.342], [-2.944, 0.469, -1.767]],
 "positions": [[-0.869, -2.541, 0.291], [-1.218, -1.488, 0.043], [-1.645, -0.115, -0.098], [-0.149, 0.92, -1.004], [1.52, 0.621, -0.165], [1.06, 0.659, 1.204], [-0.317, -3.53, 0.222], [-1.823, 0.343, 0.688], [-2.477, 0.112, -0.66], [-0.029, 0.509, -2.456], [-0.526, 2.335, -1.0], [2.008, -0.251, -0.284], [2.034, 1.495, -0.359], [0.651, -0.014, 1.728], [2.022, 0.691, 1.837]]}

C=C(c1ccncc1)C1CC1:

Energy above the relaxed shape: 8.294 eV

{"atoms": ["C", "C", "C", "C", "C", "N", "C", "C", "C", "C", "C", "H", "H", "H", "H", "H", "H", "H", "H", "H", "H", "H"],
 "forces": [[-2.825, 11.22, 0.351], [6.248, -7.74, -4.744], [-2.928, 10.808, 3.788], [5.036, 4.283, -4.656], [2.902, 0.772, -2.249], [-2.485, -5.91, 2.272], [0.243, 9.88, -1.822], [-0.698, -7.348, 0.822], [-0.801, -6.864, 1.656], [-1.364, -1.75, -0.901], [-2.536, 16.641, 4.368], [-0.305, -3.659, 1.044], [-2.471, -0.994, 2.091], [-1.888, -8.212, 0.15], [-1.52, 1.457, 2.01], [0.668, -2.532, 0.784], [1.107, -0.149, -1.354], [0.755, 3.236, 2.643], [0.367, 0.414, 0.159], [-1.228, 0.015, -0.387], [-1.587, -2.882, -1.551], [5.315, -10.687, -4.474]],
 "positions": [[-1.68, 1.048, 0.801], [-0.894, 0.292, 0.263], [0.226, 0.444, -0.694], [0.985, -0.423, -1.242], [1.908, -0.015, -2.284], [2.329, 1.335, -2.564], [1.65, 2.035, -1.651], [0.582, 2.022, -0.828], [-0.985, -1.125, 0.52], [-1.291, -1.611, 1.967], [0.06, -1.944, 1.585], [-1.633, 2.297, 0.516], [-2.461, 0.793, 1.374], [0.677, -1.3, -1.252], [2.452, -0.78, -3.024], [1.78, 3.243, -1.914], [0.062, 2.696, -0.111], [-1.291, -2.027, -0.382], [-1.513, -0.897, 2.732], [-1.794, -2.54, 2.164], [0.814, -1.044, 2.061], [0.471, -2.643, 1.241]]}

COC(C[Si](C)(C)C)(OC)[S@@](C)=O:

Energy above the relaxed shape: 11.717 eV

{"atoms": ["C", "O", "C", "C", "Si", "C", "C", "C", "O", "C", "S", "C", "O", "H", "H", "H", "H", "H", "H", "H", "H", "H", "H", "H", "H", "H", "H", "H", "H", "H", "H", "H", "H"],
 "forces": [[2.728, 3.013, -4.444], [-0.534, 1.582, 2.247], [7.541, -1.079, -8.053], [-1.529, 2.033, 4.679], [-0.258, -2.273, -5.429], [6.653, -1.481, 0.595], [-2.2, -13.345, -0.955], [-1.7, 4.139, 3.016], [-1.564, -0.644, 0.794], [-6.326, 1.126, 6.246], [-10.72, -18.713, -8.129], [5.025, 0.148, -3.282], [9.959, 19.159, 7.367], [-1.089, -2.14, -0.387], [-0.413, -1.984, 3.499], [-2.042, 0.828, 1.07], [0.583, -0.485, -0.405], [-0.833, 0.948, -0.899], [-0.182, -0.367, 0.823], [-5.258, -0.414, 1.209], [-0.924, 2.798, -1.764], [-1.875, 0.723, 0.165], [0.224, 0.407, 1.335], [3.937, 11.267, 1.313], [0.598, -0.424, -0.369], [0.549, -2.85, -1.377], [0.31, 0.123, -0.031], [0.836, -0.443, -0.645], [0.888, 1.077, -0.181], [2.453, -1.784, -1.576], [-1.243, -1.805, 2.141], [-2.859, 0.728, 0.697], [-0.735, 0.136, 0.731]],
 "positions": [[-2.212, -2.334, -0.835], [-0.858, -2.415, -0.45], [-0.559, -1.094, 0.348], [-0.344, -0.058, -0.836], [0.386, 1.818, -0.118], [-0.033, 2.214, 1.597], [-0.536, 3.108, -1.444], [2.196, 1.765, -0.792], [-1.22, -0.679, 1.355], [-1.069, -1.802, 2.169], [1.328, -1.576, 0.966], [1.895, -1.807, -0.722], [1.909, -0.51, 1.321], [-2.504, -3.271, -1.131], [-2.241, -1.589, -2.0], [-2.693, -1.875, -0.046], [0.017, -0.418, -1.764], [-1.405, 0.087, -0.916], [0.312, 3.252, 1.698], [-0.93, 2.003, 1.909], [0.575, 1.352, 2.29], [-1.457, 2.849, -1.013], [-0.523, 2.717, -2.506], [-0.2, 3.926, -1.343], [2.819, 1.254, -0.082], [2.307, 2.985, -0.512], [2.192, 1.536, -1.847], [-0.463, -1.626, 3.05], [-1.433, -2.807, 1.862], [-2.271, -1.338, 3.021], [2.138, -0.834, -1.409], [3.094, -2.166, -0.692], [1.536, -2.561, -1.432]]}

CP(C)CC(=C=O)c1ccncc1:

Energy above the relaxed shape: 0.491 eV

{"atoms": ["C", "P", "C", "C", "C", "C", "O", "C", "C", "C", "N", "C", "C", "H", "H", "H", "H", "H", "H", "H", "H", "H", "H", "H", "H"],
 "forces": [[-0.656, 0.612, 0.914], [-1.179, -0.454, 0.437], [1.305, 2.565, -0.668], [-0.239, -0.229, 0.066], [0.274, 0.812, 0.038], [-4.743, -4.995, -1.871], [4.601, 4.639, 1.861], [-0.391, -2.101, 0.863], [0.682, 1.007, -0.293], [-1.066, 0.088, -0.731], [1.487, -0.496, 1.953], [0.183, 1.348, -1.016], [0.54, 1.045, 0.228], [0.218, -0.006, -0.019], [0.094, -0.269, 0.018], [0.3, -0.368, -1.218], [-0.23, -0.058, -0.219], [-0.126, -0.212, 0.336], [0.108, -1.618, 0.318], [0.071, -0.03, -0.14], [0.147, -0.017, -0.074], [-0.559, -0.538, -0.186], [-0.101, -0.222, -0.045], [-0.527, -0.448, -0.165], [-0.192, -0.055, -0.388]],
 "positions": [[-1.128, 0.782, -3.229], [-0.076, -0.016, -1.968], [1.467, 0.789, -2.295], [-0.645, 1.026, -0.535], [0.162, 0.767, 0.706], [1.052, 1.694, 1.077], [1.812, 2.43, 1.39], [-0.002, -0.404, 1.531], [0.744, -0.644, 2.719], [0.577, -1.795, 3.461], [-0.345, -2.733, 3.119], [-1.028, -2.578, 2.028], [-0.901, -1.458, 1.199], [-2.174, 0.492, -3.077], [-1.076, 1.881, -3.195], [-0.831, 0.45, -4.184], [2.214, 0.604, -1.511], [1.896, 0.488, -3.261], [1.35, 1.939, -2.398], [-1.691, 0.787, -0.31], [-0.633, 2.085, -0.803], [1.503, 0.098, 3.046], [1.15, -1.932, 4.369], [-1.695, -3.363, 1.761], [-1.505, -1.382, 0.32]]}

CCCC(=N)OC[SiH3]:

Energy above the relaxed shape: 0.880 eV

{"atoms": ["C", "C", "C", "C", "N", "O", "C", "Si", "H", "H", "H", "H", "H", "H", "H", "H", "H", "H", "H", "H", "H"],
 "forces": [[0.293, 0.986, 0.733], [-2.368, 1.305, 1.767], [3.086, -0.94, -2.149], [-0.785, -2.316, -1.864], [-0.217, 2.178, 2.268], [0.989, 0.456, 3.309], [2.998, -1.132, -2.752], [0.485, 0.694, -0.196], [0.379, 0.083, 0.286], [0.135, -0.65, -0.823], [0.05, -0.451, 0.016], [0.584, -1.849, -1.799], [0.01, 0.197, 0.428], [-1.625, 0.695, 0.496], [-0.058, 0.679, 0.837], [-0.104, -0.67, -1.646], [-3.01, 0.269, 0.762], [0.002, 0.633, -0.429], [-0.031, -0.27, 0.058], [-1.171, 0.112, 0.13], [0.357, -0.011, 0.57]],
 "positions": [[-1.057, -0.353, 2.312], [0.472, -0.396, 2.01], [0.901, 0.878, 1.361], [0.288, 1.118, 0.021], [-0.475, 2.025, -0.401], [0.462, 0.038, -0.877], [-0.246, 0.088, -2.049], [0.244, -1.493, -3.059], [-1.675, -0.287, 1.403], [-1.279, 0.529, 2.978], [-1.399, -1.202, 2.885], [0.657, -1.217, 1.428], [1.043, -0.562, 2.913], [2.033, 0.72, 1.131], [0.763, 1.76, 1.931], [-0.559, 2.686, 0.434], [-1.257, 0.182, -2.007], [0.113, 0.914, -2.637], [-0.194, -2.673, -2.316], [1.778, -1.567, -3.264], [-0.463, -1.45, -4.4]]}